**Calculated conformers of CC[C@H]1C[C@H](c2ccccc2)OC1=O (isolated molecules, atoms numbered as in the SMILES, hydrogens last, machine-learned potential, ±0.1 kcal/mol)**

conformer: shape, ΔE (kcal/mol)
- 1: C1-C2-C3-C4 66°; C4-C5-C6-C7 -111°, 0.00
- 2: C1-C2-C3-C4 -58°; C4-C5-C6-C7 -113°, 0.46
- 3: C1-C2-C3-C4 168°; C4-C5-C6-C7 -114°, 0.62
- 4: C1-C2-C3-C4 -180°; C4-C5-C6-C7 -97°, 1.06
- 5: C1-C2-C3-C4 72°; C4-C5-C6-C7 -100°, 1.07